Calculated enthalpies of isomers of C6H10F3NO2 (isolated molecules, 298.15 K, machine-learned potential, ±0.9 kJ/mol)

isomer,enthalpy above the lowest of these (kJ/mol)
CN(C)/C=C(\O)COC(F)(F)F,0
CN(C)/C=C(/O)COC(F)(F)F,17